Computed isomers (isolated molecules, 298.15 K, machine-learned potential, ±0.2 kcal/mol):

**C9H15NO2**

isomer	enthalpy above the lowest of these (kcal/mol)
C=C[C@H](CO)N/C=C\CC(C)=O	0.0
C=C[C@H](CO)N/C=C/CC(C)=O	3.5

**C12H14S**

isomer	enthalpy above the lowest of these (kcal/mol)
C=C(/C=C/c1ccc(C)cc1)SC	0.0
C=C(/C=C\c1ccc(C)cc1)SC	4.2

**C5H11NS**

isomer	enthalpy above the lowest of these (kcal/mol)
NCC/C=C\CS	0.0
NCC/C=C/CS	0.2

**C8H10O3**

isomer	enthalpy above the lowest of these (kcal/mol)
O=C(O)[C@@H]1C=C[C@H](CO)C=C1	0.0
O=C(O)[C@@H]1C=C[C@@H](CO)C=C1	1.6

**C14H21N3O2**

isomer	enthalpy above the lowest of these (kcal/mol)
O=C(Nc1c[nH]cn1)[C@H]1CCO[C@@H]2CCCC[C@H]2C1	0.0
O=C(Nc1c[nH]cn1)[C@H]1CCO[C@@H]2CCCC[C@@H]2C1	1.1
O=C(Nc1c[nH]cn1)[C@H]1CCO[C@H]2CCCC[C@@H]2C1	1.2
O=C(Nc1c[nH]cn1)[C@H]1CCO[C@H]2CCCC[C@H]2C1	4.3

**C5H7BO2**

isomer	enthalpy above the lowest of these (kcal/mol)
C#CC/C=C/B(O)O	0.0
C#CC/C=C\B(O)O	0.8

**C10H16BN3O4S**

isomer	enthalpy above the lowest of these (kcal/mol)
C[C@H](OC(=O)[C@H]1CCN[C@H](B(O)O)C1)c1ncsn1	0.0
C[C@H](OC(=O)[C@H]1CCN[C@@H](B(O)O)C1)c1ncsn1	0.9
C[C@H](OC(=O)[C@@H]1CCN[C@H](B(O)O)C1)c1ncsn1	3.0
C[C@H](OC(=O)[C@@H]1CCN[C@@H](B(O)O)C1)c1ncsn1	4.7

**C5H10N2O2**

isomer	enthalpy above the lowest of these (kcal/mol)
CC/C=C/CN[N+](=O)[O-]	0.0
CC/C=C\CN[N+](=O)[O-]	0.6